Geometry (computed, isolated molecules, Å, at the energy minimum):

NCc1cc(CN)[nH]n1, C5H10N4:

19
C5H10N4
N -1.2876 -1.1872 -3.1693
C -0.7097 0.0360 -2.6298
C -0.2233 -0.0451 -1.2100
C -0.0686 1.0031 -0.2744
C 0.4405 0.3995 0.8553
C 0.8589 0.9228 2.1894
N 0.6900 -0.1209 3.2015
N 0.5611 -0.9095 0.5552
N 0.1561 -1.2096 -0.6935
H -0.6216 -1.9396 -3.0462
H -2.0867 -1.4509 -2.6067
H 0.1223 0.3267 -3.2738
H -1.4478 0.8352 -2.7045
H -0.3004 2.0456 -0.4051
H 1.9177 1.1835 2.1609
H 0.3064 1.8439 2.3942
H 1.1306 0.1547 4.0676
H -0.2924 -0.2583 3.3993
H 0.8545 -1.6298 1.1899

Rotational constants (GHz): 5.633, 0.819, 0.743

NCc1cc(CO)n[nH]1, C5H9N3O:

18
C5H9N3O
N 2.1588 -2.1800 0.2741
C 1.4513 -1.3086 1.2123
C 0.5256 -0.4095 0.4614
C -0.6534 0.2174 0.8024
C -1.0090 0.9609 -0.3436
C -2.1877 1.8538 -0.5749
O -2.2241 2.3510 -1.8939
N -0.1224 0.7997 -1.3169
N 0.8028 -0.0307 -0.8028
H 2.9217 -2.6508 0.7393
H 1.5366 -2.8968 -0.0759
H 2.1993 -0.7046 1.7275
H 0.8804 -1.8373 1.9800
H -1.1805 0.1456 1.7373
H -2.1521 2.6890 0.1302
H -3.1086 1.3001 -0.3777
H -1.4136 2.0557 -2.3221
H 1.5748 -0.3550 -1.3567

Rotational constants (GHz): 5.875, 0.826, 0.742